## Computed enthalpies of isomers of C11H10O3 (isolated molecules, 298.15 K, machine-learned potential, ±0.01 eV)

| isomer | enthalpy above the lowest of these (eV) |
| --- | --- |
| O=C[C@@H]1C[C@H](c2ccccc2)C(=O)O1 | 0.001 |
| O=C[C@@H]1C[C@@H](c2ccccc2)C(=O)O1 | 0.000 |